Computed deprotonation enthalpies of ONc1nnsc1CS (isolated molecules, 298.15 K, from a machine-learned potential, ±2 kJ/mol)

ion formed	atom	deprotonation enthalpy (kJ/mol)
ONc1nnsc1C[S-]	S	1383.9
O[N-]c1nnsc1CS	N	1438.8
[O-]Nc1nnsc1CS	O	1467.3